# Bond lengths and angles (calculated, isolated molecules, atoms numbered as in the SMILES, hydrogens last)

## Brc1ccc(-c2ccccc2)nn1

bond     length (Å)
Br1-C2   1.884
C2:C3    1.396
C3:C4    1.371
C4:C5    1.404
C5-C6    1.478
C6:C7    1.396
C7:C8    1.390
C8:C9    1.390
C9:C10   1.392
C10:C11  1.388
C5:N12   1.334
N12:N13  1.336
N13:C2   1.317
C11:C6   1.397
C3-H14   1.079
C4-H15   1.080
C7-H16   1.082
C8-H17   1.081
C9-H18   1.081
C10-H19  1.080
C11-H20  1.080

angle       value (degrees)
Br1-C2-C3   119.3
Br1-C2-N13  116.1
C3-C2-N13   124.6
C2-C3-C4    116.1
C3-C4-C5    118.1
C4-C5-C6    121.9
C4-C5-N12   121.9
C6-C5-N12   116.2
C5-C6-C7    120.9
C5-C6-C11   119.9
C7-C6-C11   119.2
C6-C7-C8    120.4
C7-C8-C9    120.1
C8-C9-C10   119.8

## O=C(O)CC=S

bond    length (Å)
O1=C2   1.202
C2-O3   1.345
C2-C4   1.507
C4-C5   1.496
C5=S6   1.612
O3-H7   0.966
C4-H8   1.095
C4-H9   1.088
C5-H10  1.087

angle     value (degrees)
O1-C2-O3  123.2
O1-C2-C4  125.7
O3-C2-C4  111.0
C2-C4-C5  112.4
C4-C5-S6  124.3

## OCCc1ncc(/C=C\[C@@H]2CCC[C@@H]2NO)[nH]1

bond     length (Å)
O1-C2    1.425
C2-C3    1.528
C3-C4    1.487
C4:N5    1.318
N5:C6    1.373
C6:C7    1.378
C7-C8    1.446
C8=C9    1.346
C9-C10   1.503
C10-C11  1.539
C11-C12  1.523
C12-C13  1.525
C13-C14  1.533
C14-N15  1.460
N15-O16  1.442
C7:N17   1.379
N17:C4   1.356
C14-C10  1.568
O1-H18   0.963
C2-H19   1.091
C2-H20   1.089
C3-H21   1.089
C3-H22   1.092
C6-H23   1.077
C8-H24   1.083
C9-H25   1.084
C10-H26  1.092
C11-H27  1.093
C11-H28  1.089
C12-H29  1.088
C12-H30  1.092
C13-H31  1.089
C13-H32  1.094
C14-H33  1.096
N15-H34  1.015
O16-H35  0.963
N17-H36  1.004

angle       value (degrees)
O1-C2-C3    111.7
C2-C3-C4    111.8
C3-C4-N5    127.1
C3-C4-N17   121.4
N5-C4-N17   111.4
C4-N5-C6    105.1
N5-C6-C7    111.2
C6-C7-C8    130.4
C6-C7-N17   104.1
C8-C7-N17   125.3
C7-C8-C9    128.5
C8-C9-C10   127.8
C9-C10-C11  111.4
C9-C10-C14  116.7

## C#CCC(=O)/N=C/c1ccco1

bond     length (Å)
C1#C2    1.204
C2-C3    1.459
C3-C4    1.517
C4=O5    1.207
C4-N6    1.409
N6=C7    1.279
C7-C8    1.438
C8:C9    1.365
C9:C10   1.422
C10:C11  1.360
C11:O12  1.351
O12:C8   1.365
C1-H13   1.061
C3-H14   1.092
C3-H15   1.087
C7-H16   1.091
C9-H17   1.075
C10-H18  1.075
C11-H19  1.074

angle        value (degrees)
C1-C2-C3     179.0
C2-C3-C4     112.5
C3-C4-O5     122.6
C3-C4-N6     113.5
O5-C4-N6     123.8
C4-N6-C7     115.6
N6-C7-C8     121.1
C7-C8-C9     133.4
C7-C8-O12    116.4
C9-C8-O12    110.2
C8-C9-C10    106.2
C9-C10-C11   106.1
C10-C11-O12  110.9
C11-O12-C8   106.6

## C#CCC(=O)/N=C\c1ccco1

bond     length (Å)
C1#C2    1.205
C2-C3    1.458
C3-C4    1.527
C4=O5    1.205
C4-N6    1.396
N6=C7    1.272
C7-C8    1.445
C8:C9    1.365
C9:C10   1.425
C10:C11  1.358
C11:O12  1.353
O12:C8   1.359
C1-H13   1.061
C3-H14   1.092
C3-H15   1.088
C7-H16   1.086
C9-H17   1.076
C10-H18  1.075
C11-H19  1.074

angle        value (degrees)
C1-C2-C3     179.4
C2-C3-C4     115.3
C3-C4-O5     121.5
C3-C4-N6     114.9
O5-C4-N6     123.0
C4-N6-C7     124.2
N6-C7-C8     127.9
C7-C8-C9     130.6
C7-C8-O12    119.2
C9-C8-O12    110.2
C8-C9-C10    106.2
C9-C10-C11   105.8
C10-C11-O12  111.0
C11-O12-C8   106.8

## Nc1nc(CN/C=N/O)cc(Cl)c1N

bond      length (Å)
N1-C2     1.387
C2:N3     1.323
N3:C4     1.343
C4-C5     1.504
C5-N6     1.446
N6-C7     1.367
C7=N8     1.280
N8-O9     1.421
C4:C10    1.381
C10:C11   1.394
C11-Cl12  1.729
C11:C13   1.382
C13-N14   1.396
C13:C2    1.411
N1-H15    1.008
N1-H16    1.009
C5-H17    1.089
C5-H18    1.097
N6-H19    1.008
C7-H20    1.085
O9-H21    0.958
C10-H22   1.079
N14-H23   1.009
N14-H24   1.010

angle         value (degrees)
N1-C2-N3      118.3
N1-C2-C13     117.9
N3-C2-C13     123.7
C2-N3-C4      118.8
N3-C4-C5      116.3
N3-C4-C10     122.4
C5-C4-C10     121.2
C4-C5-N6      109.9
C5-N6-C7      118.4
N6-C7-N8      121.3
C7-N8-O9      108.8
C4-C10-C11    118.0
C10-C11-Cl12  119.8
C10-C11-C13   121.0